**Conformers, calculated (isolated molecules, atoms numbered as in the SMILES, hydrogens last, machine-learned potential, ±0.4 kJ/mol)**

**COC/N=C/CC#N**

| conformer | shape | relative energy (kJ/mol) |
| --- | --- | --- |
| 1 | C1-O2-C3-N4 85°; O2-C3-N4-C5 7°; N4-C5-C6-C7 127° | 0.0 |
| 2 | C1-O2-C3-N4 -180°; O2-C3-N4-C5 -1°; N4-C5-C6-C7 128° | 0.7 |
| 3 | C1-O2-C3-N4 -69°; O2-C3-N4-C5 -128°; N4-C5-C6-C7 130° | 6.0 |
| 4 | C1-O2-C3-N4 -69°; O2-C3-N4-C5 -131°; N4-C5-C6-C7 -136° | 6.7 |

**COC/N=C\CC#N**

| conformer | shape | relative energy (kJ/mol) |
| --- | --- | --- |
| 1 | C1-O2-C3-N4 74°; O2-C3-N4-C5 41°; N4-C5-C6-C7 -97° | 0.0 |
| 2 | C1-O2-C3-N4 72°; O2-C3-N4-C5 50°; N4-C5-C6-C7 155° | 0.5 |
| 3 | C1-O2-C3-N4 65°; O2-C3-N4-C5 171°; N4-C5-C6-C7 178° | 0.7 |
| 4 | C1-O2-C3-N4 178°; O2-C3-N4-C5 2°; N4-C5-C6-C7 177° | 1.2 |

**COC/N=C/CC(C)(C)C**

| conformer | shape | relative energy (kJ/mol) |
| --- | --- | --- |
| 1 | C1-O2-C3-N4 -180°; O2-C3-N4-C5 -1°; N4-C5-C6-C7 -114°; C5-C6-C7-C8 178° | 0.0 |
| 2 | C1-O2-C3-N4 -68°; O2-C3-N4-C5 -128°; N4-C5-C6-C7 110°; C5-C6-C7-C8 58° | 2.5 |
| 3 | C1-O2-C3-N4 -65°; O2-C3-N4-C5 137°; N4-C5-C6-C7 120°; C5-C6-C7-C8 -178° | 3.2 |

**COC/N=C\CC(C)(C)C**

| conformer | shape | relative energy (kJ/mol) |
| --- | --- | --- |
| 1 | C1-O2-C3-N4 65°; O2-C3-N4-C5 175°; N4-C5-C6-C7 -111°; C5-C6-C7-C8 -177° | 0.0 |
| 2 | C1-O2-C3-N4 66°; O2-C3-N4-C5 174°; N4-C5-C6-C7 110°; C5-C6-C7-C8 -63° | 0.0 |
| 3 | C1-O2-C3-N4 -68°; O2-C3-N4-C5 -67°; N4-C5-C6-C7 124°; C5-C6-C7-C8 -179° | 3.8 |